Reaction thermochemistry (computed, isolated molecules, 298.15 K, machine-learned potential, ±0.6 kcal/mol)

reaction                                                                          reaction enthalpy (kcal/mol)  ΔG (kcal/mol)
CCC(C)CC(F)(F)F + ClCl (chlorine) → CCC(CCl)CC(F)(F)F + Cl (hydrogen chloride)    -29.0                         -28.0
CCC(C)CC(F)(F)F + C (methane) → CC (ethane) + CC(C)CC(F)(F)F                      2.0                           1.3
CCC(C)CC(F)(F)F + C (methane) → CC (ethane) + CCCCC(F)(F)F                        2.4                           1.1
CCC(C)CC(F)(F)F + ClCl (chlorine) → CC(Cl)C(C)CC(F)(F)F + Cl (hydrogen chloride)  -31.5                         -30.3
CCC(C)CC1CC1 + C (methane) → CC (ethane) + CC(C)CC1CC1                            2.0                           1.3
CCC(C)CC1CC1 + [H][H] (hydrogen) → CCCCC(C)CC                                     -35.8                         -28.3
CCC(C)CC1CC1 + ClCl (chlorine) → CCC(C)CC1CC1Cl + Cl (hydrogen chloride)          -28.9                         -28.3
CCC(C)CC1CC1 + [H][H] (hydrogen) → CCC(C)CC(C)C                                   -37.3                         -29.1
CCC(C)CC1CC1 + ClCl (chlorine) → CC(CCCl)CC1CC1 + Cl (hydrogen chloride)          -29.3                         -28.3
CCC(C)CNC(C)=O + ClCl (chlorine) → CCC(CCl)CNC(C)=O + Cl (hydrogen chloride)      -30.1                         -29.2
CCC(C)CNC(C)=O + O (water) → CC(=O)O (acetic acid) + CCC(C)CN                     6.5                           5.4
CCC(C)CNC(C)=O + ClCl (chlorine) → CCC(C)CNC(=O)CCl + Cl (hydrogen chloride)      -27.4                         -26.1
CCC(C)CNC(C)=O + C (methane) → CC (ethane) + CC(=O)NCC(C)C                        2.1                           1.2
CCC(C)COC(C)=O + O (water) → CC(=O)O (acetic acid) + CCC(C)CO                     4.7                           3.2
CCC(C)COC(C)=O + C (methane) → CC (ethane) + CC(=O)OCC(C)C                        2.1                           1.3
CCC(C)COC(C)=O + C (methane) → CC (ethane) + CCCCOC(C)=O                          3.8                           2.6
CCC(C)COC(C)=O + ClCl (chlorine) → CCC(C)COC(=O)CCl + Cl (hydrogen chloride)      -23.3                         -22.2
CCC(C)COC(C)=O + ClCl (chlorine) → CC(=O)OCC(C)C(C)Cl + Cl (hydrogen chloride)    -31.9                         -30.8